Conformers, calculated (gas phase, atoms numbered as in the SMILES, hydrogens last, ±0.4 kJ/mol):

**CN[C@H]1C[C@@]2(O)C[C@H](Cl)[C@]2(O)C1**

{"conformer": "1", "shape": "C1-N2-C3-C4 69°; C4-C5-O6-H20 -167°; C8-C10-O11-H24 175°; hydrogen bond O11-H···N2 1.99 Å", "energy_above_the_lowest_kj_per_mol": 0.00}
{"conformer": "2", "shape": "C1-N2-C3-C4 165°; C4-C5-O6-H20 -167°; C8-C10-O11-H24 179°; hydrogen bond O11-H···N2 1.99 Å", "energy_above_the_lowest_kj_per_mol": 0.39}
{"conformer": "3", "shape": "C1-N2-C3-C4 69°; C4-C5-O6-H20 -35°; C8-C10-O11-H24 176°; hydrogen bond O11-H···N2 2.01 Å", "energy_above_the_lowest_kj_per_mol": 18.36}
{"conformer": "4", "shape": "C1-N2-C3-C4 171°; C4-C5-O6-H20 -168°; C8-C10-O11-H24 -84°", "energy_above_the_lowest_kj_per_mol": 18.43}

**O=C(O)C[P@H]c1ccccc1**

{"conformer": "1", "shape": "O1-C2-O3-H12 -2°; O1-C2-C4-P5 70°; C2-C4-P5-C6 44°; C4-P5-C6-C7 -85°", "energy_above_the_lowest_kj_per_mol": 0.00}
{"conformer": "2", "shape": "O1-C2-O3-H12 1°; O1-C2-C4-P5 -85°; C2-C4-P5-C6 168°; C4-P5-C6-C7 106°", "energy_above_the_lowest_kj_per_mol": 7.54}
{"conformer": "3", "shape": "O1-C2-O3-H12 0°; O1-C2-C4-P5 -7°; C2-C4-P5-C6 -78°; C4-P5-C6-C7 -91°", "energy_above_the_lowest_kj_per_mol": 8.43}
{"conformer": "4", "shape": "O1-C2-O3-H12 0°; O1-C2-C4-P5 112°; C2-C4-P5-C6 -65°; C4-P5-C6-C7 -72°", "energy_above_the_lowest_kj_per_mol": 9.36}

**O=C(S)COC(F)(F)F**

{"conformer": "1", "shape": "O1-C2-S3-H10 -1°; O1-C2-C4-O5 -171°; C2-C4-O5-C6 -159°; C4-O5-C6-F7 -57°", "energy_above_the_lowest_kj_per_mol": 0.00}
{"conformer": "2", "shape": "O1-C2-S3-H10 -179°; O1-C2-C4-O5 173°; C2-C4-O5-C6 172°; C4-O5-C6-F7 -63°", "energy_above_the_lowest_kj_per_mol": 2.71}
{"conformer": "3", "shape": "O1-C2-S3-H10 180°; O1-C2-C4-O5 -162°; C2-C4-O5-C6 94°; C4-O5-C6-F7 -54°", "energy_above_the_lowest_kj_per_mol": 3.03}
{"conformer": "4", "shape": "O1-C2-S3-H10 -3°; O1-C2-C4-O5 -8°; C2-C4-O5-C6 -94°; C4-O5-C6-F7 172°", "energy_above_the_lowest_kj_per_mol": 7.06}
{"conformer": "5", "shape": "O1-C2-S3-H10 0°; O1-C2-C4-O5 1°; C2-C4-O5-C6 -180°; C4-O5-C6-F7 -60°", "energy_above_the_lowest_kj_per_mol": 8.51}

**C=CCc1cc(C2CCC2)no1**

{"conformer": "1", "shape": "C1-C2-C3-C4 -118°; C2-C3-C4-C5 11°; C5-C6-C7-C8 70°", "energy_above_the_lowest_kj_per_mol": 0.00}
{"conformer": "2", "shape": "C1-C2-C3-C4 1°; C2-C3-C4-C5 -100°; C5-C6-C7-C8 -49°", "energy_above_the_lowest_kj_per_mol": 0.05}
{"conformer": "3", "shape": "C1-C2-C3-C4 123°; C2-C3-C4-C5 -104°; C5-C6-C7-C8 -49°", "energy_above_the_lowest_kj_per_mol": 0.09}
{"conformer": "4", "shape": "C1-C2-C3-C4 121°; C2-C3-C4-C5 111°; C5-C6-C7-C8 -54°", "energy_above_the_lowest_kj_per_mol": 0.91}
{"conformer": "5", "shape": "C1-C2-C3-C4 121°; C2-C3-C4-C5 -61°; C5-C6-C7-C8 -54°", "energy_above_the_lowest_kj_per_mol": 1.24}

**c1ccc(CCCC2CCC2)cc1**

{"conformer": "1", "shape": "C3-C4-C5-C6 -104°; C4-C5-C6-C7 63°; C5-C6-C7-C8 -178°; C6-C7-C8-C9 67°", "energy_above_the_lowest_kj_per_mol": 0.00}
{"conformer": "2", "shape": "C3-C4-C5-C6 -73°; C4-C5-C6-C7 -63°; C5-C6-C7-C8 -177°; C6-C7-C8-C9 67°", "energy_above_the_lowest_kj_per_mol": 0.45}
{"conformer": "3", "shape": "C3-C4-C5-C6 -88°; C4-C5-C6-C7 179°; C5-C6-C7-C8 179°; C6-C7-C8-C9 -173°", "energy_above_the_lowest_kj_per_mol": 0.57}
{"conformer": "4", "shape": "C3-C4-C5-C6 -71°; C4-C5-C6-C7 -61°; C5-C6-C7-C8 -65°; C6-C7-C8-C9 -168°", "energy_above_the_lowest_kj_per_mol": 1.19}
{"conformer": "5", "shape": "C3-C4-C5-C6 90°; C4-C5-C6-C7 177°; C5-C6-C7-C8 65°; C6-C7-C8-C9 63°", "energy_above_the_lowest_kj_per_mol": 2.17}

**CN(C)c1ccc(CC#N)o1**

{"conformer": "1", "shape": "C1-N2-C4-C5 -138°; C6-C7-C8-C9 0°", "energy_above_the_lowest_kj_per_mol": 0.00}
{"conformer": "2", "shape": "C1-N2-C4-C5 7°; C6-C7-C8-C9 -114°", "energy_above_the_lowest_kj_per_mol": 0.79}